# Calculated reaction thermochemistry (isolated molecules, 298.15 K, ±0.5 to 1 kcal/mol)

reaction: ΔH (kcal/mol); Gibbs energy of reaction (kcal/mol)
- COC(=O)CNC(=O)COC(C)=O + water (O) ⇌ CC(=O)OCC(=O)NCC(=O)O + methanol (CO): 5.2; 3.9
- COC(=O)CNC(=O)COC(C)=O + methane (C) ⇌ ethyl acetate (CCOC(C)=O) + COC(=O)CNC=O: 6.6; 4.1
- COC(=O)CNC(=O)COC(C)=O + methane (C) ⇌ COC(=O)CNC(C)=O + methyl acetate (COC(C)=O): 3.2; 0.0
- COC(=O)CNC(=O)COC(C)=O + chlorine (ClCl) ⇌ COC(=O)CNC(=O)COC(=O)CCl + hydrogen chloride (Cl): -21.7; -20.1
- COC(=O)CNC(=O)COC(C)=O + water (O) ⇌ acetic acid (CC(=O)O) + COC(=O)CNC(=O)CO: 1.7; 0.2
- COC(=O)CNC(=O)COC(C)=O + water (O) ⇌ CC(=O)OCC(=O)O + COC(=O)CN: 7.3; 5.6
- COC(=O)CNC(=O)COC(C)=O + chlorine (ClCl) ⇌ CC(=O)OCC(=O)NCC(=O)OCCl + hydrogen chloride (Cl): -27.5; -26.5
- NCOC(=O)CP(=O)(O)O + chlorine (ClCl) ⇌ NCOC(=O)C(Cl)P(=O)(O)O + hydrogen chloride (Cl): -20.5; -20.1
- NCOC(=O)CP(=O)(O)O + methane (C) ⇌ CC(=O)OCN + methylphosphonic acid (CP(=O)(O)O): 1.5; -2.9
- NCOC(=O)CP(=O)(O)O + chlorine (ClCl) ⇌ NC(Cl)OC(=O)CP(=O)(O)O + hydrogen chloride (Cl): -29.1; -28.5
- NCOC(=O)CP(=O)(O)O + methane (C) ⇌ CCP(=O)(O)O + NCOC=O: 9.9; 6.1
- NCOC(=O)CP(=O)(O)O + water (O) ⇌ NCO + O=C(O)CP(=O)(O)O: 4.8; 3.1
- COC(=O)CC(C(=O)O)C1CC1 + chlorine (ClCl) ⇌ COC(=O)CC(Cl)(C(=O)O)C1CC1 + hydrogen chloride (Cl): -26.9; -25.5
- COC(=O)CC(C(=O)O)C1CC1 ⇌ COC(=O)CCC1CC1 + carbon dioxide (O=C=O): -6.3; -17.2
- COC(=O)CC(C(=O)O)C1CC1 + methanol (CO) ⇌ COC(=O)CC(C(=O)OC)C1CC1 + water (O): -6.3; -5.1
- COC(=O)CC(C(=O)O)C1CC1 + methylamine (CN) ⇌ CNC(=O)C(CC(=O)OC)C1CC1 + water (O): -8.5; -7.8
- COC(=O)CC(C(=O)O)C1CC1 + methane (C) ⇌ acetic acid (CC(=O)O) + COC(=O)CCC1CC1: 2.8; -0.1
- COC(=O)CC(C(=O)O)C1CC1 + methane (C) ⇌ COC(=O)CC(C)C1CC1 + formic acid (O=CO): 8.2; 6.4
- COC(=O)CC(C(=O)O)C1CC1 + hydrogen ([H][H]) ⇌ CCCC(CC(=O)OC)C(=O)O: -35.5; -27.5
- COC(=O)CC(C(=O)O)C1CC1 + chlorine (ClCl) ⇌ O=C(CC(C(=O)O)C1CC1)OCCl + hydrogen chloride (Cl): -28.2; -27.1
- C=CCCC(=O)OO + dimethyl sulfide (CSC) ⇌ C=CCCC(=O)O + dimethyl sulfoxide (CS(C)=O): -47.6; -47.5
- C=CCCC(=O)OO + hydrogen bromide (Br) ⇌ CC(Br)CCC(=O)OO: -20.1; -8.8
- C=CCCC(=O)OO + hydrogen ([H][H]) ⇌ C=CCCC(=O)O + water (O): -78.1; -80.6
- C=CCCC(=O)OO + chlorine (ClCl) ⇌ C=CC(Cl)CC(=O)OO + hydrogen chloride (Cl): -28.9; -28.3
- C=CCCC(=O)OO + hydrogen chloride (Cl) ⇌ O=C(CCCCCl)OO: -14.9; -3.8
- C=CCCC(=O)OO + water (O) ⇌ CC(O)CCC(=O)OO: -13.3; -2.0
- C=CCCC(=O)OO + bromine (BrBr) ⇌ O=C(CCC(Br)CBr)OO: -29.5; -17.6
- C=CCCC(=O)OO + hydrogen chloride (Cl) ⇌ CC(Cl)CCC(=O)OO: -18.3; -7.2
- CC(=O)OCOC(=O)C(N)C=O + water (O) ⇌ CC(=O)OCO + NC(C=O)C(=O)O: -3.6; -4.3
- CC(=O)OCOC(=O)C(N)C=O + chlorine (ClCl) ⇌ CC(=O)OC(Cl)OC(=O)C(N)C=O + hydrogen chloride (Cl): -26.1; -25.5
- CC(=O)OCOC(=O)C(N)C=O + water (O) ⇌ acetic acid (CC(=O)O) + NC(C=O)C(=O)OCO: -1.5; -2.8
- CC(=O)OCOC(=O)C(N)C=O + methane (C) ⇌ CC(=O)OCOC(C)=O + NCC=O: 2.2; -0.8
- CC(=O)OCOC(=O)C(N)C=O + chlorine (ClCl) ⇌ NC(C=O)C(=O)OCOC(=O)CCl + hydrogen chloride (Cl): -21.3; -20.5
- CC(=O)OCOC(=O)C(N)C=O + hydroxylamine (NO) ⇌ CC(=O)OCOC(=O)C(N)C=NO + water (O): -11.7; -10.4
- CC(=O)OCOC(=O)C(N)C=O + hydrogen ([H][H]) ⇌ CC(=O)OCOC(=O)C(N)CO: -20.6; -11.7
- CC(=O)OCOC(=O)C(N)C=O + water (O) ⇌ CC(=O)OCOC(=O)C(N)C(O)O: -12.4; -0.1
- C#Cc1cc(S)cc(C#Cc2ncncn2)c1 + nitric acid (O[N+](=O)[O-]) ⇌ C#Cc1cc(S)cc(C#Cc2ncncn2)c1[N+](=O)[O-] + water (O): -21.2; -19.8
- C#Cc1cc(S)cc(C#Cc2ncncn2)c1 + methane (C) ⇌ acetylene (C#C) + Cc1cc(S)cc(C#Cc2ncncn2)c1: 6.9; 6.2
- C#Cc1cc(S)cc(C#Cc2ncncn2)c1 + nitric acid (O[N+](=O)[O-]) ⇌ C#Cc1cc(S)c([N+](=O)[O-])c(C#Cc2ncncn2)c1 + water (O): -22.5; -20.6
- C#Cc1cc(S)cc(C#Cc2ncncn2)c1 + chlorine (ClCl) ⇌ C#Cc1cc(C#Cc2ncncn2)cc(S)c1Cl + hydrogen chloride (Cl): -27.8; -27.0
- C#Cc1cc(S)cc(C#Cc2ncncn2)c1 + hydrogen ([H][H]) ⇌ C=Cc1cc(S)cc(C#Cc2ncncn2)c1: -41.6; -32.8
- C#Cc1cc(S)cc(C#Cc2ncncn2)c1 + hydrogen ([H][H]) ⇌ C#Cc1cc(S)cc(C=Cc2ncncn2)c1: -46.8; -37.8
- C#Cc1cc(S)cc(C#Cc2ncncn2)c1 + chlorine (ClCl) ⇌ C#Cc1cc(S)cc(C#Cc2ncncn2)c1Cl + hydrogen chloride (Cl): -26.5; -25.9
- C#Cc1cc(S)cc(C#Cc2ncncn2)c1 + methane (C) ⇌ C#Cc1cc(S)cc(C#C)c1 + Cc1ncncn1: 1.9; -1.1
- C=Cc1cccc(CN)c1 + nitric acid (O[N+](=O)[O-]) ⇌ C=Cc1cc(CN)ccc1[N+](=O)[O-] + water (O): -27.4; -25.6
- C=Cc1cccc(CN)c1 + methane (C) ⇌ ethylene (C=C) + Cc1cccc(CN)c1: 7.0; 5.5
- C=Cc1cccc(CN)c1 + nitric acid (O[N+](=O)[O-]) ⇌ C=Cc1cc(CN)cc([N+](=O)[O-])c1 + water (O): -31.2; -29.7
- C=Cc1cccc(CN)c1 + hydrogen chloride (Cl) ⇌ CC(Cl)c1cccc(CN)c1: -14.4; -3.4
- C=Cc1cccc(CN)c1 + chlorine (ClCl) ⇌ C=Cc1cccc(CN)c1Cl + hydrogen chloride (Cl): -29.4; -28.2
- C=Cc1cccc(CN)c1 + water (O) ⇌ NCc1cccc(CCO)c1: -7.5; 3.9
- C=Cc1cccc(CN)c1 + hydrogen ([H][H]) ⇌ CCc1cccc(CN)c1: -28.2; -19.6
- C=Cc1cccc(CN)c1 + 1,3-butadiene (C=CC=C) ⇌ NCc1cccc(C2CC=CCC2)c1: -37.4; -22.5
- C#CCCOC=CN + hydrogen ([H][H]) ⇌ C#CCCOCCN: -23.8; -15.2
- C#CCCOC=CN + 1,3-butadiene (C=CC=C) ⇌ C#CCCOC1CC=CCC1N: -37.8; -23.0
- C#CCCOC=CN + water (O) ⇌ C#CCCOC(O)CN: -12.8; -1.7
- C#CCCOC=CN + chlorine (ClCl) ⇌ C#CCC(Cl)OC=CN + hydrogen chloride (Cl): -32.0; -31.4
- C#CCCOC=CN + hydrogen bromide (Br) ⇌ C#CCCOCC(N)Br: -16.2; -5.3
- C#CCCOC=CN + chlorine (ClCl) ⇌ C#CC(Cl)COC=CN + hydrogen chloride (Cl): -22.1; -21.5
- C#CCCOC=CN + bromine (BrBr) ⇌ C#CCCOC(Br)C(N)Br: -29.6; -17.9
- C#CCCOC=CN + hydrogen chloride (Cl) ⇌ C#CCCOCC(N)Cl: -14.1; -3.3